Reaction enthalpies from bond strengths, calculated (gas phase, 298.15 K, bond dissociation enthalpies in kJ/mol, ±2 kJ/mol):

O=CCOCS + hydrogen peroxide (OO) -> OCS + O=CCOO
Broken: C-O in O=CCOCS 336.4, O-O in hydrogen peroxide (OO) 209.5
Formed: C-O in OCS 372.7, O-O in O=CCOO 190.4
ΔH = 545.9 - 563.1 = -17.2 kJ/mol

Cc1cscc1C + bromine (BrBr) -> Cc1cscc1Br + bromomethane (CBr)
Broken: C-C in Cc1cscc1C 444.3, Br-Br in bromine (BrBr) 192.5
Formed: C-Br in Cc1cscc1Br 353.0, C-Br in bromomethane (CBr) 293.5
ΔH = 636.8 - 646.5 = -9.7 kJ/mol